Enthalpies of homolysis (computed, gas phase, 298.15 K, ±0.5 kcal/mol)

C=CCc1cc(NC(C)=O)[nH]n1:

bond: radicals formed | enthalpy of homolysis (kcal/mol)
C-N: C=CCc1cc([NH])[nH]n1 + C[C]=O | 80.0
C-H: C=C[CH]c1cc(NC(C)=O)[nH]n1 + [H] | 80.7
N-H: C=CCc1cc([N]C(C)=O)[nH]n1 + [H] | 90.6
C-C: [CH]=C + [CH2]c1cc(NC(C)=O)[nH]n1 | 90.7
C-C: C=CCc1cc(N[C]=O)[nH]n1 + [CH3] | 90.9
C-C: [CH2]C=C + CC(=O)Nc1c[c]n[nH]1 | 94.3
N-H: C=CCC1=N[N]C(NC(C)=O)=C1 + [H] | 96.8
C-H: [CH2]C(=O)Nc1cc(CC=C)n[nH]1 + [H] | 97.8
C-H: C=[C]Cc1cc(NC(C)=O)[nH]n1 + [H] | 108.4
C-H: [CH]=CCc1cc(NC(C)=O)[nH]n1 + [H] | 111.2
C-N: C=CCc1c[c][nH]n1 + CC([NH])=O | 118.1
C-H: C=CCc1[c]c(NC(C)=O)[nH]n1 + [H] | 120.8

NCCOc1cccc(N)c1:

C-O: [CH2]CN + Nc1cccc([O])c1 | 67.7
C-C: [CH2]N + [CH2]Oc1cccc(N)c1 | 81.6
C-N: [NH2] + [CH2]COc1cccc(N)c1 | 87.2
N-H: [NH]c1cccc(OCCN)c1 + [H] | 90.4
C-H: N[CH]COc1cccc(N)c1 + [H] | 92.2
C-H: NC[CH]Oc1cccc(N)c1 + [H] | 96.5
N-H: [NH]CCOc1cccc(N)c1 + [H] | 100.8
C-O: NCC[O] + Nc1c[c]ccc1 | 102.0
C-N: NCCOc1c[c]ccc1 + [NH2] | 104.0
C-H: NCCOc1c[c]cc(N)c1 + [H] | 112.3
C-H: NCCOc1[c]c(N)ccc1 + [H] | 113.6
C-H: NCCOc1[c]ccc(N)c1 + [H] | 113.7
C-H: NCCOc1cc[c]c(N)c1 + [H] | 114.2